Relaxed molecules, calculated positions (Å). Atoms in no particular order

atom x y z
H1 1.269 -4.804 0.550
H2 0.822 3.732 -1.183
O3 0.379 -1.248 1.559
C4 1.015 -3.790 0.819
C5 1.211 -2.789 -0.035
C6 0.408 1.622 -1.050
H7 -2.631 2.651 1.094
C8 -1.782 2.355 0.497
H9 1.632 -2.982 -1.016
H10 1.260 1.343 -1.657
C11 -1.530 1.015 0.222
C12 0.171 2.965 -0.791
C13 -0.926 3.320 -0.014
H14 -1.036 -1.426 -0.703
Cl15 -1.230 4.992 0.314
H16 0.282 -0.966 -1.785
H17 1.802 -0.764 0.148
H18 0.166 -0.325 1.714
H19 0.601 -3.607 1.799
C20 -0.129 -0.824 -0.783
C21 0.883 -1.357 0.242
H22 -2.201 0.258 0.611
C23 -0.436 0.628 -0.552

SMILES: C=C[C@H](O)Cc1ccc(Cl)cc1


atom x y z
C1 -1.795 -0.971 0.064
C2 -0.539 2.904 -0.232
H3 -2.344 1.696 -0.489
H4 2.489 -1.415 1.847
H5 1.944 2.282 1.405
H6 0.970 -1.294 -1.849
C7 -2.071 -2.312 0.296
H8 2.167 2.193 -0.352
H9 0.486 -3.687 -1.454
C10 -1.445 1.954 -1.046
H11 0.119 3.478 -0.884
H12 2.038 0.065 2.741
C13 -0.705 -0.580 -0.715
H14 0.359 0.960 -1.725
H15 -2.917 -2.609 0.899
H16 -2.445 -0.224 0.501
C17 2.291 0.319 0.620
H18 -1.008 3.573 0.484
C19 -0.151 -2.922 -1.034
C20 1.700 1.709 0.506
C21 -1.242 -3.279 -0.255
C22 -0.356 0.864 -0.904
Cl23 -1.574 -4.954 0.038
O24 3.013 -0.125 -0.247
C25 0.109 -1.575 -1.260
H26 -0.306 1.305 1.219
C27 0.193 1.660 0.315
C28 1.901 -0.503 1.821
H29 0.843 -0.764 1.749
H30 -1.724 2.247 -2.055

SMILES: CC(=O)C[C@H]1CC[C@@H]1c1ccc(Cl)cc1